Calculated positions (bohr), relaxed molecules. Atoms in no particular order

atom	x (bohr)	y (bohr)	z (bohr)
O1	-3.672	3.908	2.940
C2	0.628	3.075	2.275
H3	0.339	3.881	0.400
C4	2.288	-0.598	0.446
H5	-1.021	0.511	-1.461
O6	2.709	-4.659	-3.130
H7	2.591	-5.960	-4.386
H8	1.308	4.564	3.523
O9	-2.230	0.175	4.363
O10	2.483	1.187	2.265
H11	3.829	-1.929	0.606
H12	-2.397	-2.260	-5.111
B13	0.716	-3.030	-3.268
O14	-1.041	-3.454	-5.123
C15	0.532	-0.822	-1.364
H16	-5.194	3.268	3.714
C17	-1.870	2.144	3.313

SMILES: O=C(O)CO/C=C/B(O)O

---

atom	x (bohr)	y (bohr)	z (bohr)
C1	2.432	-0.845	-1.329
C2	-1.309	-3.728	-0.741
H3	1.488	2.094	5.263
C4	3.741	2.133	1.895
H5	-6.040	0.541	-4.507
H6	7.139	3.268	3.798
C7	0.149	-0.623	2.577
H8	6.276	5.248	1.272
C9	4.043	1.052	-0.489
O10	-3.101	-2.708	-4.809
F11	-8.711	-1.839	-3.330
H12	-1.381	-1.255	3.776
C13	0.473	-1.709	0.203
H14	5.552	1.704	-1.704
C15	-6.857	-0.140	-2.752
C16	5.536	4.126	2.828
C17	1.766	1.272	3.409
C18	-3.191	-2.597	-2.548
H19	-2.326	-4.570	0.837
H20	4.611	5.396	4.157
H21	-0.285	-5.191	-1.758
O22	-5.024	-1.321	-1.259
H23	2.692	-1.656	-3.188
H24	-7.672	1.346	-1.600

SMILES: Cc1ccc(CC(=O)OCF)cc1